Calculated enthalpies of homolysis (gas phase, 298.15 K, some bonds left out, ±0.02 eV)

CC(C)CNS(=O)(=O)Cc1ccccc1:

| bond | radicals formed | enthalpy of homolysis (eV) |
| --- | --- | --- |
| C-H | CC(C)CNS(=O)(=O)Cc1[c]cccc1 + [H] | 4.904 |
| C-H | CC(C)CNS(=O)(=O)Cc1cc[c]cc1 + [H] | 4.897 |
| C-H | CC(C)CNS(=O)(=O)Cc1c[c]ccc1 + [H] | 4.895 |
| C-C | [CH2]S(=O)(=O)NCC(C)C + [c]1ccccc1 | 4.624 |
| C-H | [CH2]C(C)CNS(=O)(=O)Cc1ccccc1 + [H] | 4.408 |
| N-H | CC(C)C[N]S(=O)(=O)Cc1ccccc1 + [H] | 4.358 |
| C-H | C[C](C)CNS(=O)(=O)Cc1ccccc1 + [H] | 4.246 |
| C-H | CC(C)[CH]NS(=O)(=O)Cc1ccccc1 + [H] | 4.106 |
| C-H | CC(C)CNS(=O)(=O)[CH]c1ccccc1 + [H] | 3.993 |
| C-N | [CH2]C(C)C + [NH]S(=O)(=O)Cc1ccccc1 | 3.944 |
| C-C | [CH3] + C[CH]CNS(=O)(=O)Cc1ccccc1 | 3.869 |
| C-C | C[CH]C + [CH2]NS(=O)(=O)Cc1ccccc1 | 3.717 |
| N-S | CC(C)C[NH] + O=[S](=O)Cc1ccccc1 | 3.291 |
| C-S | CC(C)CN[S](=O)=O + [CH2]c1ccccc1 | 2.750 |

CC(C)CS(=O)(=O)NCBr:

| bond | radicals formed | enthalpy of homolysis (eV) |
| --- | --- | --- |
| N-H | CC(C)CS(=O)(=O)[N]CBr + [H] | 4.542 |
| C-H | [CH2]C(C)CS(=O)(=O)NCBr + [H] | 4.377 |
| C-H | CC(C)[CH]S(=O)(=O)NCBr + [H] | 4.280 |
| C-H | CC(C)CS(=O)(=O)N[CH]Br + [H] | 4.201 |
| C-H | C[C](C)CS(=O)(=O)NCBr + [H] | 4.103 |
| C-C | C[CH]C + [CH2]S(=O)(=O)NCBr | 3.911 |
| C-N | CC(C)CS([NH])(=O)=O + [CH2]Br | 3.859 |
| C-C | [CH3] + C[CH]CS(=O)(=O)NCBr | 3.768 |
| C-S | [CH2]C(C)C + O=[S](=O)NCBr | 3.284 |
| N-S | CC(C)C[S](=O)=O + [NH]CBr | 3.213 |
| C-Br | [CH2]NS(=O)(=O)CC(C)C + [Br] | 2.900 |

CC(C)CS(=O)(=O)NCC#N:

| bond | radicals formed | enthalpy of homolysis (eV) |
| --- | --- | --- |
| C-C | [CH2]NS(=O)(=O)CC(C)C + [C]#N | 4.871 |
| N-H | CC(C)CS(=O)(=O)[N]CC#N + [H] | 4.448 |
| C-H | [CH2]C(C)CS(=O)(=O)NCC#N + [H] | 4.434 |
| C-H | CC(C)[CH]S(=O)(=O)NCC#N + [H] | 4.297 |
| C-H | C[C](C)CS(=O)(=O)NCC#N + [H] | 4.137 |
| C-C | C[CH]C + [CH2]S(=O)(=O)NCC#N | 3.945 |
| C-H | CC(C)CS(=O)(=O)N[CH]C#N + [H] | 3.791 |
| C-C | [CH3] + C[CH]CS(=O)(=O)NCC#N | 3.753 |
| C-N | CC(C)CS([NH])(=O)=O + [CH2]C#N | 3.384 |
| C-S | [CH2]C(C)C + N#CCN[S](=O)=O | 3.328 |
| N-S | CC(C)C[S](=O)=O + N#CC[NH] | 3.206 |

CC(C)CS(=O)(=O)NCC(=O)O:

| bond | radicals formed | enthalpy of homolysis (eV) |
| --- | --- | --- |
| C-O | CC(C)CS(=O)(=O)NC[C]=O + [OH] | 4.773 |
| N-H | CC(C)CS(=O)(=O)[N]CC(=O)O + [H] | 4.493 |
| C-H | [CH2]C(C)CS(=O)(=O)NCC(=O)O + [H] | 4.428 |
| C-H | CC(C)[CH]S(=O)(=O)NCC(=O)O + [H] | 4.284 |
| C-H | C[C](C)CS(=O)(=O)NCC(=O)O + [H] | 4.124 |
| C-C | C[CH]C + [CH2]S(=O)(=O)NCC(=O)O | 3.922 |
| C-C | [CH2]NS(=O)(=O)CC(C)C + O=[C]O | 3.793 |
| C-C | [CH3] + C[CH]CS(=O)(=O)NCC(=O)O | 3.752 |
| C-H | CC(C)CS(=O)(=O)N[CH]C(=O)O + [H] | 3.707 |
| C-N | CC(C)CS([NH])(=O)=O + [CH2]C(=O)O | 3.642 |
| C-S | [CH2]C(C)C + O=C(O)CN[S](=O)=O | 3.256 |
| N-S | CC(C)C[S](=O)=O + [NH]CC(=O)O | 3.186 |

CC(C)CS(=O)(=O)NCC(C)(C)C:

| bond | radicals formed | enthalpy of homolysis (eV) |
| --- | --- | --- |
| C-H | [CH2]C(C)(C)CNS(=O)(=O)CC(C)C + [H] | 4.444 |
| C-H | [CH2]C(C)CS(=O)(=O)NCC(C)(C)C + [H] | 4.424 |
| C-H | CC(C)[CH]S(=O)(=O)NCC(C)(C)C + [H] | 4.314 |
| N-H | CC(C)CS(=O)(=O)[N]CC(C)(C)C + [H] | 4.299 |
| C-H | CC(C)CS(=O)(=O)N[CH]C(C)(C)C + [H] | 4.143 |
| C-H | C[C](C)CS(=O)(=O)NCC(C)(C)C + [H] | 4.125 |
| C-C | C[CH]C + [CH2]S(=O)(=O)NCC(C)(C)C | 3.904 |
| C-N | CC(C)CS([NH])(=O)=O + [CH2]C(C)(C)C | 3.898 |
| C-C | C[C](C)CNS(=O)(=O)CC(C)C + [CH3] | 3.805 |
| C-C | [CH3] + C[CH]CS(=O)(=O)NCC(C)(C)C | 3.795 |
| C-C | [CH2]NS(=O)(=O)CC(C)C + C[C](C)C | 3.612 |
| C-S | [CH2]C(C)C + CC(C)(C)CN[S](=O)=O | 3.227 |
| N-S | CC(C)C[S](=O)=O + CC(C)(C)C[NH] | 3.196 |

CC(C)CS(=O)(=O)NCC1CC1:

| bond | radicals formed | enthalpy of homolysis (eV) |
| --- | --- | --- |
| C-H | CC(C)CS(=O)(=O)NCC1[CH]C1 + [H] | 4.723 |
| C-H | CC(C)CS(=O)(=O)NC[C]1CC1 + [H] | 4.669 |
| C-H | [CH2]C(C)CS(=O)(=O)NCC1CC1 + [H] | 4.422 |
| N-H | CC(C)CS(=O)(=O)[N]CC1CC1 + [H] | 4.360 |
| C-H | CC(C)[CH]S(=O)(=O)NCC1CC1 + [H] | 4.303 |
| C-H | C[C](C)CS(=O)(=O)NCC1CC1 + [H] | 4.129 |
| C-C | [CH2]NS(=O)(=O)CC(C)C + [CH]1CC1 | 4.116 |
| C-H | CC(C)CS(=O)(=O)N[CH]C1CC1 + [H] | 4.082 |
| C-C | C[CH]C + [CH2]S(=O)(=O)NCC1CC1 | 3.923 |
| C-C | [CH3] + C[CH]CS(=O)(=O)NCC1CC1 | 3.759 |
| C-N | CC(C)CS([NH])(=O)=O + [CH2]C1CC1 | 3.753 |
| C-S | [CH2]C(C)C + O=[S](=O)NCC1CC1 | 3.228 |
| N-S | CC(C)C[S](=O)=O + [NH]CC1CC1 | 3.221 |

CC(C)CS(=O)(=O)NCC=O:

| bond | radicals formed | enthalpy of homolysis (eV) |
| --- | --- | --- |
| N-H | CC(C)CS(=O)(=O)[N]CC=O + [H] | 4.443 |
| C-H | [CH2]C(C)CS(=O)(=O)NCC=O + [H] | 4.424 |
| C-H | CC(C)[CH]S(=O)(=O)NCC=O + [H] | 4.280 |
| C-H | C[C](C)CS(=O)(=O)NCC=O + [H] | 4.122 |
| C-C | C[CH]C + [CH2]S(=O)(=O)NCC=O | 3.918 |
| C-H | CC(C)CS(=O)(=O)NC[C]=O + [H] | 3.917 |
| C-C | [CH3] + C[CH]CS(=O)(=O)NCC=O | 3.755 |
| C-N | CC(C)CS([NH])(=O)=O + [CH2]C=O | 3.517 |
| C-H | CC(C)CS(=O)(=O)N[CH]C=O + [H] | 3.497 |
| C-C | [CH2]NS(=O)(=O)CC(C)C + [CH]=O | 3.406 |
| C-S | [CH2]C(C)C + O=CCN[S](=O)=O | 3.249 |
| N-S | CC(C)C[S](=O)=O + [NH]CC=O | 3.191 |

CC(C)CS(=O)(=O)NCCc1ccccc1:

| bond | radicals formed | enthalpy of homolysis (eV) |
| --- | --- | --- |
| C-H | CC(C)CS(=O)(=O)NCCc1cc[c]cc1 + [H] | 4.896 |
| C-H | CC(C)CS(=O)(=O)NCCc1c[c]ccc1 + [H] | 4.880 |
| C-H | CC(C)CS(=O)(=O)NCCc1[c]cccc1 + [H] | 4.873 |
| C-C | [CH2]CNS(=O)(=O)CC(C)C + [c]1ccccc1 | 4.565 |
| C-H | [CH2]C(C)CS(=O)(=O)NCCc1ccccc1 + [H] | 4.424 |
| N-H | CC(C)CS(=O)(=O)[N]CCc1ccccc1 + [H] | 4.405 |
| C-H | CC(C)[CH]S(=O)(=O)NCCc1ccccc1 + [H] | 4.306 |
| C-H | CC(C)CS(=O)(=O)N[CH]Cc1ccccc1 + [H] | 4.190 |
| C-H | C[C](C)CS(=O)(=O)NCCc1ccccc1 + [H] | 4.104 |
| C-C | C[CH]C + [CH2]S(=O)(=O)NCCc1ccccc1 | 3.935 |
| C-N | CC(C)CS([NH])(=O)=O + [CH2]Cc1ccccc1 | 3.935 |
| C-H | CC(C)CS(=O)(=O)NC[CH]c1ccccc1 + [H] | 3.882 |
| C-C | [CH3] + C[CH]CS(=O)(=O)NCCc1ccccc1 | 3.745 |
| N-S | CC(C)C[S](=O)=O + [NH]CCc1ccccc1 | 3.267 |
| C-C | [CH2]NS(=O)(=O)CC(C)C + [CH2]c1ccccc1 | 3.244 |
| C-S | [CH2]C(C)C + O=[S](=O)NCCc1ccccc1 | 3.242 |